**Isomers, computed (gas phase, 298.15 K, from a machine-learned potential, ±0.011 eV)**

C4H7FOS

| isomer | ΔH relative to the lowest isomer listed (eV) |
| --- | --- |
| CC(=O)CSCF | 0.000 |
| C=C[C@@H](F)[S@@](C)=O | 1.305 |

C11H15N3O2S

| isomer | ΔH relative to the lowest isomer listed (eV) |
| --- | --- |
| O=C(Cc1nnns1)[C@@H]1CO[C@H]2CCCC[C@H]21 | 0.000 |
| O=C(Cc1nnns1)[C@@H]1CO[C@@H]2CCCC[C@@H]21 | 0.018 |
| O=C(Cc1nnns1)[C@@H]1CO[C@@H]2CCCC[C@H]21 | 0.071 |
| O=C(Cc1nnns1)[C@@H]1CO[C@H]2CCCC[C@@H]21 | 0.071 |

C13H19N

| isomer | ΔH relative to the lowest isomer listed (eV) |
| --- | --- |
| CC(C)(C)c1cccc(/C=C/CN)c1 | 0.000 |
| CC(C)(C)c1cccc(/C=C\CN)c1 | 0.076 |

C11H18O2

| isomer | ΔH relative to the lowest isomer listed (eV) |
| --- | --- |
| CC(=O)O[C@H]1CC[C@H](C2CC2)CC1 | 0.000 |
| CC(=O)O[C@H]1CC[C@@H](C2CC2)CC1 | 0.013 |